Computed conformers (isolated molecules, atoms numbered as in the SMILES, hydrogens last, ±0.1 kcal/mol)

CCCCCCCC#N

conformer,shape,ΔE (kcal/mol)
1,C1-C2-C3-C4 179°; C2-C3-C4-C5 -180°; C3-C4-C5-C6 175°; C4-C5-C6-C7 61°; C5-C6-C7-C8 57°,0.00
2,C1-C2-C3-C4 -180°; C2-C3-C4-C5 -175°; C3-C4-C5-C6 -63°; C4-C5-C6-C7 -176°; C5-C6-C7-C8 63°,0.31
3,C1-C2-C3-C4 175°; C2-C3-C4-C5 59°; C3-C4-C5-C6 61°; C4-C5-C6-C7 176°; C5-C6-C7-C8 62°,0.51
4,C1-C2-C3-C4 180°; C2-C3-C4-C5 -180°; C3-C4-C5-C6 176°; C4-C5-C6-C7 65°; C5-C6-C7-C8 176°,0.51
5,C1-C2-C3-C4 64°; C2-C3-C4-C5 176°; C3-C4-C5-C6 -180°; C4-C5-C6-C7 -180°; C5-C6-C7-C8 180°,0.54

CC(=O)Nc1ccnnc1C#CC1CCC1

conformer,shape,ΔE (kcal/mol)
1,C1-C2-N4-C5 -177°; C2-N4-C5-C6 -1°,0.00
2,C1-C2-N4-C5 177°; C2-N4-C5-C6 0°,0.77
3,C1-C2-N4-C5 177°; C2-N4-C5-C6 0°,0.79
4,C1-C2-N4-C5 177°; C2-N4-C5-C6 1°,0.82
5,C1-C2-N4-C5 0°; C2-N4-C5-C6 -2°,4.43

O=C(N[C@@H]1CCCN1)c1ncns1

conformer,shape,ΔE (kcal/mol)
1,O1-C2-N3-C4 3°; C2-N3-C4-C5 -77°; O1-C2-C9-N10 -180°,0.00
2,O1-C2-N3-C4 3°; C2-N3-C4-C5 -83°; O1-C2-C9-N10 -179°,1.15
3,O1-C2-N3-C4 -2°; C2-N3-C4-C5 58°; O1-C2-C9-N10 178°,2.87
4,O1-C2-N3-C4 -10°; C2-N3-C4-C5 52°; O1-C2-C9-N10 179°,3.14